Conformers (computed, isolated molecules, atoms numbered as in the SMILES, hydrogens last, ±0.1 kcal/mol)

**NC(=O)COCCc1ccccc1**

{"conformer": "1", "shape": "H14-N1-C2-O3 1°; N1-C2-C4-O5 17°; C2-C4-O5-C6 82°; C4-O5-C6-C7 -165°; O5-C6-C7-C8 65°", "delta_e_kcal_per_mol": 0.00}
{"conformer": "2", "shape": "H14-N1-C2-O3 179°; N1-C2-C4-O5 15°; C2-C4-O5-C6 -159°; C4-O5-C6-C7 177°; O5-C6-C7-C8 -59°", "delta_e_kcal_per_mol": 1.39}
{"conformer": "3", "shape": "H14-N1-C2-O3 -6°; N1-C2-C4-O5 16°; C2-C4-O5-C6 83°; C4-O5-C6-C7 -177°; O5-C6-C7-C8 -179°", "delta_e_kcal_per_mol": 2.38}

**NC(=O)COCS**

{"conformer": "1", "shape": "H8-N1-C2-O3 -177°; N1-C2-C4-O5 -6°; C2-C4-O5-C6 177°; C4-O5-C6-S7 -70°; O5-C6-S7-H14 -70°", "delta_e_kcal_per_mol": 0.00}
{"conformer": "2", "shape": "H8-N1-C2-O3 0°; N1-C2-C4-O5 -5°; C2-C4-O5-C6 -177°; C4-O5-C6-S7 -70°; O5-C6-S7-H14 89°", "delta_e_kcal_per_mol": 0.44}
{"conformer": "3", "shape": "H8-N1-C2-O3 -8°; N1-C2-C4-O5 12°; C2-C4-O5-C6 84°; C4-O5-C6-S7 72°; O5-C6-S7-H14 68°", "delta_e_kcal_per_mol": 0.59}
{"conformer": "4", "shape": "H8-N1-C2-O3 180°; N1-C2-C4-O5 3°; C2-C4-O5-C6 -178°; C4-O5-C6-S7 -179°; O5-C6-S7-H14 74°", "delta_e_kcal_per_mol": 1.63}

**NC(=O)COC[N+](=O)[O-]**

{"conformer": "1", "shape": "H10-N1-C2-O3 170°; N1-C2-C4-O5 -23°; C2-C4-O5-C6 145°; C4-O5-C6-N7 -82°; O5-C6-N7-O8 -4°", "delta_e_kcal_per_mol": 0.00}
{"conformer": "2", "shape": "H10-N1-C2-O3 -179°; N1-C2-C4-O5 10°; C2-C4-O5-C6 86°; C4-O5-C6-N7 -125°; O5-C6-N7-O8 8°; hydrogen bond N1-H···O8 2.05 Å", "delta_e_kcal_per_mol": 1.32}
{"conformer": "3", "shape": "H10-N1-C2-O3 -1°; N1-C2-C4-O5 165°; C2-C4-O5-C6 74°; C4-O5-C6-N7 82°; O5-C6-N7-O8 171°", "delta_e_kcal_per_mol": 1.51}
{"conformer": "4", "shape": "H10-N1-C2-O3 180°; N1-C2-C4-O5 -8°; C2-C4-O5-C6 180°; C4-O5-C6-N7 -78°; O5-C6-N7-O8 -85°", "delta_e_kcal_per_mol": 2.51}

**NC(=O)COCc1ccc(F)cc1**

{"conformer": "1", "shape": "H14-N1-C2-O3 1°; N1-C2-C4-O5 1°; C2-C4-O5-C6 178°; C4-O5-C6-C7 68°; O5-C6-C7-C8 53°", "delta_e_kcal_per_mol": 0.00}
{"conformer": "2", "shape": "H14-N1-C2-O3 1°; N1-C2-C4-O5 3°; C2-C4-O5-C6 -178°; C4-O5-C6-C7 -178°; O5-C6-C7-C8 89°", "delta_e_kcal_per_mol": 0.30}
{"conformer": "3", "shape": "H14-N1-C2-O3 -6°; N1-C2-C4-O5 15°; C2-C4-O5-C6 82°; C4-O5-C6-C7 69°; O5-C6-C7-C8 50°", "delta_e_kcal_per_mol": 0.47}
{"conformer": "4", "shape": "H14-N1-C2-O3 6°; N1-C2-C4-O5 -14°; C2-C4-O5-C6 -83°; C4-O5-C6-C7 174°; O5-C6-C7-C8 45°", "delta_e_kcal_per_mol": 0.79}

**NC(=O)COCc1ccc(N)cc1**

{"conformer": "1", "shape": "H14-N1-C2-O3 178°; N1-C2-C4-O5 1°; C2-C4-O5-C6 179°; C4-O5-C6-C7 65°; O5-C6-C7-C8 -117°", "delta_e_kcal_per_mol": 0.00}
{"conformer": "2", "shape": "H14-N1-C2-O3 -177°; N1-C2-C4-O5 -5°; C2-C4-O5-C6 179°; C4-O5-C6-C7 -67°; O5-C6-C7-C8 -62°", "delta_e_kcal_per_mol": 0.12}
{"conformer": "3", "shape": "H14-N1-C2-O3 -2°; N1-C2-C4-O5 -4°; C2-C4-O5-C6 177°; C4-O5-C6-C7 179°; O5-C6-C7-C8 93°", "delta_e_kcal_per_mol": 0.44}
{"conformer": "4", "shape": "H14-N1-C2-O3 -171°; N1-C2-C4-O5 13°; C2-C4-O5-C6 85°; C4-O5-C6-C7 69°; O5-C6-C7-C8 -119°", "delta_e_kcal_per_mol": 0.63}
{"conformer": "5", "shape": "H14-N1-C2-O3 -172°; N1-C2-C4-O5 13°; C2-C4-O5-C6 84°; C4-O5-C6-C7 -167°; O5-C6-C7-C8 103°", "delta_e_kcal_per_mol": 0.95}

**NCCOCC(F)(F)F**

{"conformer": "1", "shape": "H10-N1-C2-C3 -62°; N1-C2-C3-O4 65°; C2-C3-O4-C5 -176°; C3-O4-C5-C6 -179°; O4-C5-C6-F7 61°", "delta_e_kcal_per_mol": 0.00}
{"conformer": "2", "shape": "H10-N1-C2-C3 -65°; N1-C2-C3-O4 64°; C2-C3-O4-C5 -159°; C3-O4-C5-C6 -81°; O4-C5-C6-F7 -176°", "delta_e_kcal_per_mol": 0.08}
{"conformer": "3", "shape": "H10-N1-C2-C3 61°; N1-C2-C3-O4 61°; C2-C3-O4-C5 -179°; C3-O4-C5-C6 177°; O4-C5-C6-F7 180°", "delta_e_kcal_per_mol": 0.44}
{"conformer": "4", "shape": "H10-N1-C2-C3 -178°; N1-C2-C3-O4 67°; C2-C3-O4-C5 178°; C3-O4-C5-C6 89°; O4-C5-C6-F7 56°", "delta_e_kcal_per_mol": 0.47}
{"conformer": "5", "shape": "H10-N1-C2-C3 55°; N1-C2-C3-O4 -62°; C2-C3-O4-C5 163°; C3-O4-C5-C6 82°; O4-C5-C6-F7 -65°", "delta_e_kcal_per_mol": 0.58}